Conformers (computed, gas phase, atoms numbered as in the SMILES, hydrogens last, ±0.1 kcal/mol):

**NS(=O)(=O)[C@@]12CC[C@H](Cl)[C@@H](CCO)[C@@H]1C[C@@H](/C=N\c1cccs1)C2**

conformer,shape,relative energy (kcal/mol)
1,H25-N1-S2-O3 119°; N1-S2-C5-C6 67°; C8-C10-C11-C12 -177°; C10-C11-C12-O13 57°; C11-C12-O13-H37 -79°; S2 on C5 axial; C24 on C5 equatorial; Cl9 on C8 axial; C11 on C10 axial; C15 on C14 axial,0.00
2,H25-N1-S2-O3 141°; N1-S2-C5-C6 177°; C8-C10-C11-C12 -55°; C10-C11-C12-O13 82°; C11-C12-O13-H37 61°,0.86
3,H25-N1-S2-O3 -5°; N1-S2-C5-C6 66°; C8-C10-C11-C12 -81°; C10-C11-C12-O13 180°; C11-C12-O13-H37 -55°; S2 on C5 axial; C24 on C5 equatorial; Cl9 on C8 axial; C11 on C10 axial; C15 on C14 axial,0.90
4,H25-N1-S2-O3 3°; N1-S2-C5-C6 59°; C8-C10-C11-C12 53°; C10-C11-C12-O13 174°; C11-C12-O13-H37 175°,1.54
5,H25-N1-S2-O3 -127°; N1-S2-C5-C6 -179°; C8-C10-C11-C12 59°; C10-C11-C12-O13 -178°; C11-C12-O13-H37 63°,1.60

**NS(=O)(=O)[C@@]12CC[C@@H](O[C@@H]3CC[C@@H](F)CS3)[C@@H]1c1[nH]cnc12**

conformer,shape,relative energy (kcal/mol)
1,H23-N1-S2-O3 -172°; N1-S2-C5-C6 -57°; C7-C8-O9-C10 -70°; C8-O9-C10-C11 -135°; O9 on C10 axial; F14 on C13 axial,0.00
2,H23-N1-S2-O3 -145°; N1-S2-C5-C6 70°; C7-C8-O9-C10 -168°; C8-O9-C10-C11 -157°,1.82
3,H23-N1-S2-O3 144°; N1-S2-C5-C6 -170°; C7-C8-O9-C10 -152°; C8-O9-C10-C11 68°; O9 on C10 equatorial; F14 on C13 equatorial,2.46
4,H23-N1-S2-O3 -55°; N1-S2-C5-C6 83°; C7-C8-O9-C10 -178°; C8-O9-C10-C11 -169°,2.49
5,H23-N1-S2-O3 25°; N1-S2-C5-C6 -49°; C7-C8-O9-C10 30°; C8-O9-C10-C11 -169°; O9 on C10 axial; F14 on C13 axial,3.93

**NS(=O)(=O)[C@@]12CC[C@@H](O[C@H]3CC[C@H](F)CS3)[C@@H]1c1[nH]cnc12**

conformer,shape,relative energy (kcal/mol)
1,H23-N1-S2-O3 -110°; N1-S2-C5-C6 -172°; C7-C8-O9-C10 -151°; C8-O9-C10-C11 172°; O9 on C10 axial; F14 on C13 axial,0.00
2,H23-N1-S2-O3 175°; N1-S2-C5-C6 84°; C7-C8-O9-C10 -153°; C8-O9-C10-C11 172°; O9 on C10 equatorial; F14 on C13 equatorial,0.78
3,H23-N1-S2-O3 -178°; N1-S2-C5-C6 173°; C7-C8-O9-C10 -147°; C8-O9-C10-C11 174°,2.14
4,H23-N1-S2-O3 -23°; N1-S2-C5-C6 76°; C7-C8-O9-C10 -152°; C8-O9-C10-C11 173°,3.42
5,H23-N1-S2-O3 -2°; N1-S2-C5-C6 -53°; C7-C8-O9-C10 -86°; C8-O9-C10-C11 163°; O9 on C10 axial; F14 on C13 axial,3.66

**NS(=O)(=O)[C@@]12CC[C@H](O[C@@H]3CC[C@@H](F)CS3)[C@@H]1c1[nH]cnc12**

conformer,shape,relative energy (kcal/mol)
1,H23-N1-S2-O3 45°; N1-S2-C5-C6 78°; C7-C8-O9-C10 168°; C8-O9-C10-C11 -155°; O9 on C10 equatorial; F14 on C13 equatorial,0.00
2,H23-N1-S2-O3 147°; N1-S2-C5-C6 -178°; C7-C8-O9-C10 168°; C8-O9-C10-C11 -154°; O9 on C10 equatorial; F14 on C13 equatorial,0.39
3,H23-N1-S2-O3 116°; N1-S2-C5-C6 69°; C7-C8-O9-C10 179°; C8-O9-C10-C11 -109°; O9 on C10 equatorial; F14 on C13 equatorial,1.16
4,H23-N1-S2-O3 116°; N1-S2-C5-C6 70°; C7-C8-O9-C10 64°; C8-O9-C10-C11 -170°; O9 on C10 equatorial; F14 on C13 equatorial,1.44
5,H23-N1-S2-O3 19°; N1-S2-C5-C6 -177°; C7-C8-O9-C10 78°; C8-O9-C10-C11 -162°; O9 on C10 equatorial; F14 on C13 equatorial,1.84

**NS(=O)(=O)[C@@]12CC[C@@H]1Sc1nnc([C@@H](O)c3cc[nH]n3)nc12**

conformer,shape,relative energy (kcal/mol)
1,H23-N1-S2-O3 178°; N1-S2-C5-C6 74°; N12-C13-C14-O15 -17°; C13-C14-O15-H31 19°; C13-C14-C16-C17 -131°; hydrogen bond N1-H···N20 2.03 Å; hydrogen bond O15-H···N12 2.06 Å,0.00
2,H23-N1-S2-O3 -167°; N1-S2-C5-C6 64°; N12-C13-C14-O15 147°; C13-C14-O15-H31 108°; C13-C14-C16-C17 63°; hydrogen bond O15-H···N20 2.07 Å,5.57
3,H23-N1-S2-O3 -125°; N1-S2-C5-C6 174°; N12-C13-C14-O15 132°; C13-C14-O15-H31 87°; C13-C14-C16-C17 71°; hydrogen bond O15-H···N20 2.21 Å,6.69

**NS(=O)(=O)[C@@]12CC[C@@H]1Sc1nnc([C@H](O)c3cc[nH]n3)nc12**

conformer,shape,relative energy (kcal/mol)
1,H23-N1-S2-O3 43°; N1-S2-C5-C6 76°; N12-C13-C14-O15 -137°; C13-C14-O15-H31 -54°; C13-C14-C16-C17 -129°; hydrogen bond N1-H···N20 2.09 Å,0.00
2,H23-N1-S2-O3 -36°; N1-S2-C5-C6 61°; N12-C13-C14-O15 -17°; C13-C14-O15-H31 20°; C13-C14-C16-C17 88°; hydrogen bond O15-H···N12 2.04 Å,3.37
3,H23-N1-S2-O3 6°; N1-S2-C5-C6 179°; N12-C13-C14-O15 -134°; C13-C14-O15-H31 -54°; C13-C14-C16-C17 58°,4.37